**Enthalpies of homolysis, calculated (gas phase, 298.15 K, some bonds left out, from a machine-learned potential, ±0.6 kcal/mol)**

C=CC(OC=N)C1CC1

bond	radicals formed	enthalpy of homolysis (kcal/mol)
C-H	[CH]=CC(OC=N)C1CC1 + hydrogen atom, [H]	111.8
C-H	C=[C]C(OC=N)C1CC1 + hydrogen atom, [H]	109.6
C-H	C=CC(OC=N)C1[CH]C1 + hydrogen atom, [H]	109.4
C-H	C=CC(OC=N)[C]1CC1 + hydrogen atom, [H]	107.8
C-H	C=CC(O[C]=N)C1CC1 + hydrogen atom, [H]	100.6
N-H	C=CC(OC=[N])C1CC1 + hydrogen atom, [H]	98.8
C-O	C=CC([O])C1CC1 + [CH]=N	98.6
C-C	vinyl radical, [CH]=C + N=CO[CH]C1CC1	96.8
C-H	C=C[C](OC=N)C1CC1 + hydrogen atom, [H]	84.7
C-C	C=C[CH]OC=N + [CH]1CC1	83.1
C-O	C=C[CH]C1CC1 + N=C[O]	66.0

O=CCCc1cccc(C(=O)O)c1

bond	radicals formed	enthalpy of homolysis (kcal/mol)
C-H	O=CCCc1cc[c]c(C(=O)O)c1 + hydrogen atom, [H]	114.0
C-H	O=CCCc1[c]c(C(=O)O)ccc1 + hydrogen atom, [H]	113.5
C-H	O=CCCc1c[c]cc(C(=O)O)c1 + hydrogen atom, [H]	112.9
C-H	O=CCCc1[c]ccc(C(=O)O)c1 + hydrogen atom, [H]	112.9
C-O	O=[C]c1cccc(CCC=O)c1 + hydroxyl radical, [OH]	109.5
O-H	[O]C(=O)c1cccc(CCC=O)c1 + hydrogen atom, [H]	109.3
C-C	O=CCCc1c[c]ccc1 + O=[C]O	107.2
C-C	[CH2]CC=O + O=C(O)c1c[c]ccc1	103.4
C-H	O=C[CH]Cc1cccc(C(=O)O)c1 + hydrogen atom, [H]	90.7
C-H	O=[C]CCc1cccc(C(=O)O)c1 + hydrogen atom, [H]	89.5
C-H	O=CC[CH]c1cccc(C(=O)O)c1 + hydrogen atom, [H]	89.5
C-C	formyl radical, [CH]=O + [CH2]Cc1cccc(C(=O)O)c1	84.5
C-C	[CH2]C=O + [CH2]c1cccc(C(=O)O)c1	71.4

CN(C)C1CCC(CO)C1

bond	radicals formed	enthalpy of homolysis (kcal/mol)
O-H	CN(C)C1CCC(C[O])C1 + hydrogen atom, [H]	104.5
C-H	CN(C)C1[CH]C(CO)CC1 + hydrogen atom, [H]	98.0
C-H	CN(C)C1[CH]CC(CO)C1 + hydrogen atom, [H]	97.7
C-H	CN(C)C1C[CH]C(CO)C1 + hydrogen atom, [H]	96.5
C-H	CN(C)C1CC[C](CO)C1 + hydrogen atom, [H]	95.5
C-O	[CH2]C1CCC(N(C)C)C1 + hydroxyl radical, [OH]	94.0
C-H	[CH2]N(C)C1CCC(CO)C1 + hydrogen atom, [H]	92.7
C-H	CN(C)[C]1CCC(CO)C1 + hydrogen atom, [H]	90.0
C-H	CN(C)C1CCC([CH]O)C1 + hydrogen atom, [H]	89.8
C-C	CN(C)C1C[CH]CC1 + [CH2]O	83.1
C-N	methyl radical, [CH3] + C[N]C1CCC(CO)C1	78.2
C-N	C[N]C + OCC1C[CH]CC1	76.8

CS(=O)(=O)CC=NCC(N)=O

bond	radicals formed	enthalpy of homolysis (kcal/mol)
N-H	CS(=O)(=O)CC=NCC([NH])=O + hydrogen atom, [H]	114.4
C-H	[CH2]S(=O)(=O)CC=NCC(N)=O + hydrogen atom, [H]	104.7
C-N	CS(=O)(=O)CC=NC[C]=O + amino radical, [NH2]	101.0
C-H	CS(=O)(=O)C[C]=NCC(N)=O + hydrogen atom, [H]	96.9
C-C	[CH2]S(C)(=O)=O + [CH]=NCC(N)=O	94.2
C-H	CS(=O)(=O)[CH]C=NCC(N)=O + hydrogen atom, [H]	92.3
C-H	CS(=O)(=O)CC=N[CH]C(N)=O + hydrogen atom, [H]	84.1
C-C	[CH2]N=CCS(C)(=O)=O + N[C]=O	75.9
C-N	CS(=O)(=O)CC=[N] + [CH2]C(N)=O	74.9
C-S	methyl radical, [CH3] + NC(=O)CN=CC[S](=O)=O	73.3
C-S	C[S](=O)=O + [CH2]C=NCC(N)=O	60.1

CC(=O)NCC(O)CN[N+](=O)[O-]

bond	radicals formed	enthalpy of homolysis (kcal/mol)
N-H	CC(=O)[N]CC(O)CN[N+](=O)[O-] + hydrogen atom, [H]	110.8
O-H	CC(=O)NCC([O])CN[N+](=O)[O-] + hydrogen atom, [H]	107.8
N-H	CC(=O)NCC(O)C[N][N+](=O)[O-] + hydrogen atom, [H]	105.8
C-N	acetyl radical, C[C]=O + [NH]CC(O)CN[N+](=O)[O-]	103.1
C-N	CC([NH])=O + [CH2]C(O)CN[N+](=O)[O-]	101.3
C-H	CC(=O)N[CH]C(O)CN[N+](=O)[O-] + hydrogen atom, [H]	98.9
C-O	CC(=O)NC[CH]CN[N+](=O)[O-] + hydroxyl radical, [OH]	98.9
C-H	[CH2]C(=O)NCC(O)CN[N+](=O)[O-] + hydrogen atom, [H]	98.5
C-N	[CH2]C(O)CNC(C)=O + [NH][N+](=O)[O-]	96.7
C-H	CC(=O)NCC(O)[CH]N[N+](=O)[O-] + hydrogen atom, [H]	95.9
C-C	methyl radical, [CH3] + O=[C]NCC(O)CN[N+](=O)[O-]	92.2
C-H	CC(=O)NC[C](O)CN[N+](=O)[O-] + hydrogen atom, [H]	91.4
C-C	[CH2]NC(C)=O + O=[N+]([O-])NC[CH]O	85.8
C-C	CC(=O)NC[CH]O + [CH2]N[N+](=O)[O-]	83.5
N-N	CC(=O)NCC(O)C[NH] + O=[N+][O-]	53.3

COC(=O)c1cc(CC2CCC3CCCC3N2)ccc1SC

bond	radicals formed	enthalpy of homolysis (kcal/mol)
C-H	COC(=O)c1cc(CC2CCC3CCCC3N2)[c]cc1SC + hydrogen atom, [H]	114.3
C-H	COC(=O)c1cc(CC2CCC3CCCC3N2)c[c]c1SC + hydrogen atom, [H]	113.7
C-H	COC(=O)c1[c]c(CC2CCC3CCCC3N2)ccc1SC + hydrogen atom, [H]	113.6
C-C	COC(=O)c1c[c]ccc1SC + [CH2]C1CCC2CCCC2N1	104.3
C-C	CO[C]=O + CSc1[c]cc(CC2CCC3CCCC3N2)cc1	102.8
C-H	COC(=O)c1cc(CC2[CH]CC3CCCC3N2)ccc1SC + hydrogen atom, [H]	101.2
C-H	COC(=O)c1cc(CC2C[CH]C3CCCC3N2)ccc1SC + hydrogen atom, [H]	99.9
C-O	methoxy radical, C[O] + CSc1ccc(CC2CCC3CCCC3N2)cc1[C]=O	99.6
C-H	[CH2]OC(=O)c1cc(CC2CCC3CCCC3N2)ccc1SC + hydrogen atom, [H]	99.4
C-H	COC(=O)c1cc(CC2CCC3CC[CH]C3N2)ccc1SC + hydrogen atom, [H]	98.4
C-H	COC(=O)c1cc(CC2CCC3[CH]CCC3N2)ccc1SC + hydrogen atom, [H]	98.2
C-H	COC(=O)c1cc(CC2CCC3C[CH]CC3N2)ccc1SC + hydrogen atom, [H]	98.0
C-H	COC(=O)c1cc(CC2CC[C]3CCCC3N2)ccc1SC + hydrogen atom, [H]	97.9
C-H	[CH2]Sc1ccc(CC2CCC3CCCC3N2)cc1C(=O)OC + hydrogen atom, [H]	95.8
N-H	COC(=O)c1cc(CC2CCC3CCCC3[N]2)ccc1SC + hydrogen atom, [H]	95.7
C-H	COC(=O)c1cc(C[C]2CCC3CCCC3N2)ccc1SC + hydrogen atom, [H]	91.5
C-H	COC(=O)c1cc(CC2CCC3CCC[C]3N2)ccc1SC + hydrogen atom, [H]	90.6
C-H	COC(=O)c1cc([CH]C2CCC3CCCC3N2)ccc1SC + hydrogen atom, [H]	89.9
C-S	COC(=O)c1[c]ccc(CC2CCC3CCCC3N2)c1 + C[S]	83.1
C-O	methyl radical, [CH3] + CSc1ccc(CC2CCC3CCCC3N2)cc1C([O])=O	78.5
C-C	[CH2]c1ccc(SC)c(C(=O)OC)c1 + [CH]1CCC2CCCC2N1	71.6
C-S	COC(=O)c1cc(CC2CCC3CCCC3N2)ccc1[S] + methyl radical, [CH3]	69.1

COC(=O)c1ncccc1[N+](=O)[O-]

bond	radicals formed	enthalpy of homolysis (kcal/mol)
C-H	COC(=O)c1ncc[c]c1[N+](=O)[O-] + hydrogen atom, [H]	115.3
C-H	COC(=O)c1nc[c]cc1[N+](=O)[O-] + hydrogen atom, [H]	114.3
C-H	COC(=O)c1n[c]ccc1[N+](=O)[O-] + hydrogen atom, [H]	108.7
C-H	[CH2]OC(=O)c1ncccc1[N+](=O)[O-] + hydrogen atom, [H]	100.4
C-C	CO[C]=O + O=[N+]([O-])c1[c]nccc1	96.2
C-O	methyl radical, [CH3] + [O]C(=O)c1ncccc1[N+](=O)[O-]	90.4
C-N	COC(=O)c1[c]cccn1 + O=[N+][O-]	67.5

O=C(Cc1ccc(Cl)cc1)ON=CCCl

bond	radicals formed	enthalpy of homolysis (kcal/mol)
C-H	O=C(Cc1c[c]c(Cl)cc1)ON=CCCl + hydrogen atom, [H]	114.5
C-H	O=C(Cc1[c]cc(Cl)cc1)ON=CCCl + hydrogen atom, [H]	113.1
C-H	O=C(Cc1ccc(Cl)cc1)ON=[C]CCl + hydrogen atom, [H]	106.0
C-C	[CH2]C(=O)ON=CCCl + Clc1cc[c]cc1	98.8
C-Cl	O=C(Cc1cc[c]cc1)ON=CCCl + chlorine atom, [Cl]	97.0
C-C	[CH]=NOC(=O)Cc1ccc(Cl)cc1 + [CH2]Cl	93.5
C-H	O=C(Cc1ccc(Cl)cc1)ON=C[CH]Cl + hydrogen atom, [H]	85.6
C-H	O=C([CH]c1ccc(Cl)cc1)ON=CCCl + hydrogen atom, [H]	84.9
C-C	O=[C]ON=CCCl + [CH2]c1ccc(Cl)cc1	78.5
C-O	O=[C]Cc1ccc(Cl)cc1 + [O]N=CCCl	73.2
C-Cl	[CH2]C=NOC(=O)Cc1ccc(Cl)cc1 + chlorine atom, [Cl]	68.8
N-O	[O]C(=O)Cc1ccc(Cl)cc1 + [N]=CCCl	51.4